**Binding of pairs of molecules, computed (isolated molecules, best geometry found, against the relaxed molecules far apart, ±0.1 kcal/mol)**

pair: energy gained on contact (kcal/mol) | closest contact
C#CCC(C)C with thiophene, c1ccsc1: 3.1 | H···C 2.75 Å
pyridine, c1ccncc1 with dimethyl sulfone, CS(C)(=O)=O: 7.2 | H···O 2.34 Å

25
C#CCC(C)C and c1ccsc1, energy gained on contact 3.1 kcal/mol
C 3.4030 -0.5530 -0.3765
C 2.2388 -0.2388 -0.4034
C 0.8213 0.1101 -0.4565
C 0.0996 -0.4747 -1.6765
C -1.3936 -0.2009 -1.5624
C 0.6628 0.0906 -2.9721
H 4.4292 -0.8209 -0.3436
H 0.7192 1.1988 -0.4680
H 0.3383 -0.2392 0.4579
H 0.2605 -1.5560 -1.6676
H -1.5834 0.8745 -1.5456
H -1.8045 -0.6265 -0.6466
H -1.9337 -0.6226 -2.4098
H 1.7317 -0.1008 -3.0550
H 0.5077 1.1710 -3.0106
H 0.1663 -0.3495 -3.8368
C -1.3012 -0.6797 2.6636
C -1.8212 0.5837 2.2689
C -0.9324 1.5998 2.4819
S 0.5302 1.0278 3.1571
C -0.0325 -0.5862 3.1640
H -1.8399 -1.6110 2.5822
H -2.8033 0.7324 1.8479
H -1.0613 2.6490 2.2777
H 0.5985 -1.3779 3.5299

22
c1ccncc1 and CS(C)(=O)=O, energy gained on contact 7.2 kcal/mol
C 2.8642 2.0814 -0.6211
C 2.6168 0.7418 -0.8851
C 1.3707 0.2145 -0.5653
N 0.3884 0.9367 -0.0116
C 0.6411 2.2262 0.2358
C 1.8532 2.8415 -0.0478
H 3.8217 2.5239 -0.8562
H 3.3699 0.1086 -1.3302
H 1.1408 -0.8267 -0.7531
H -0.1664 2.7917 0.6830
H 1.9947 3.8885 0.1766
C -1.3292 -1.5802 1.6968
S -1.6492 -2.3099 0.1233
C -2.4277 -1.0051 -0.7715
O -0.3841 -2.5813 -0.5032
O -2.5931 -3.3757 0.2954
H -0.7206 -0.6920 1.5431
H -0.7915 -2.3309 2.2709
H -2.2752 -1.3442 2.1760
H -3.3744 -0.7654 -0.2950
H -2.5968 -1.3916 -1.7737
H -1.7533 -0.1517 -0.7872